Distorted molecules, calculated positions (Å) and forces (eV/Å, ±0.009). Atoms in the order of the SMILES, hydrogens last

# CO[SiH2]C(F)F

Energy above the relaxed shape: 1.408 eV

12
positions, forces
C 1.731 -0.328 0.790 0.071 0.038 0.005
O 0.470 -0.984 0.736 -0.203 0.193 -0.028
Si -0.602 -0.763 -0.467 -0.248 -0.260 -0.749
C -1.435 0.943 -0.292 -0.666 1.228 -2.063
F -2.504 1.233 -1.689 2.714 -0.792 3.657
F -0.471 1.925 -0.313 -1.141 -0.740 -0.365
H 2.290 -0.756 1.616 -0.007 -0.004 0.006
H 1.606 0.741 0.955 0.010 -0.008 0.008
H 2.288 -0.483 -0.134 -0.012 0.002 -0.008
H 0.046 -0.766 -1.792 0.027 0.015 0.096
H -1.635 -1.798 -0.340 0.017 0.078 0.065
H -2.030 1.104 0.608 -0.561 0.248 -0.625

# O=S(=O)(O)O/C=C\CO

Energy above the relaxed shape: 0.797 eV

15
positions, forces
O -2.186 0.349 2.512 0.017 -0.029 0.018
S -1.040 0.476 1.707 -0.140 0.107 -0.041
O 0.257 0.664 2.252 0.054 -0.004 0.005
O -1.346 1.562 0.649 -0.094 0.004 0.301
O -0.982 -0.843 0.793 0.063 -0.025 -0.011
C 0.268 -1.365 0.482 -0.063 0.016 0.074
C 0.867 -1.073 -0.667 0.135 0.295 0.071
C 0.318 -0.074 -1.637 -1.536 -1.283 -0.757
O 0.340 1.262 -1.245 6.475 1.770 2.152
H -0.600 1.608 -0.007 -0.121 -0.103 -0.109
H 0.666 -2.037 1.225 -0.004 -0.020 -0.002
H 1.815 -1.551 -0.872 -0.010 -0.013 -0.018
H 0.768 -0.196 -2.620 0.098 0.015 -0.012
H -0.760 -0.178 -1.730 -0.123 -0.859 -0.314
H 1.436 1.376 -0.903 -4.750 0.129 -1.356

# CSC#CCc1ccco1

Energy above the relaxed shape: 0.530 eV

18
positions, forces
C -1.233 1.483 3.746 2.234 2.098 -1.756
S -0.706 -0.223 3.462 -0.010 0.152 -0.039
C -0.892 -0.309 1.790 -0.010 -0.028 -0.015
C -1.014 -0.413 0.590 0.007 0.009 0.013
C -1.132 -0.525 -0.860 -0.012 0.016 0.029
C 0.197 -0.529 -1.536 0.012 -0.002 -0.030
C 1.475 -0.456 -1.093 0.005 -0.008 -0.010
C 2.305 -0.519 -2.261 0.029 0.003 -0.004
C 1.464 -0.624 -3.315 -0.018 0.004 0.014
O 0.167 -0.632 -2.893 -0.001 -0.001 0.017
H -1.146 1.650 4.818 0.117 0.112 -0.065
H -2.265 1.614 3.437 0.101 0.122 -0.131
H -0.454 2.308 3.108 -2.437 -2.466 1.979
H -1.676 -1.436 -1.117 -0.004 -0.014 -0.001
H -1.730 0.308 -1.236 -0.001 -0.001 -0.005
H 1.779 -0.372 -0.065 0.002 0.004 0.013
H 3.379 -0.490 -2.305 -0.019 0.000 0.002
H 1.610 -0.699 -4.376 0.007 -0.002 -0.010

# O=[N+]([O-])c1ccc(C/N=C\C(F)F)cc1

Energy above the relaxed shape: 4.319 eV

23
positions, forces
O 2.440 4.427 -0.019 -0.397 -0.971 0.054
N 1.752 3.904 -0.883 0.523 3.888 -2.165
O 1.434 4.436 -1.936 0.310 3.060 -2.040
C 1.166 2.729 -0.993 6.993 -3.726 15.718
C 1.638 1.903 0.536 -1.347 0.197 -2.594
C 1.180 0.611 0.755 1.098 2.012 0.279
C 0.378 -0.032 -0.185 -0.901 0.038 -1.700
C -0.072 -1.450 0.056 -0.050 0.021 0.004
N -1.420 -1.655 -0.454 0.007 -0.008 -0.035
C -2.222 -2.411 0.169 0.008 -0.006 -0.002
C -1.939 -3.158 1.452 -0.003 0.009 0.022
F -0.952 -4.073 1.256 -0.002 0.004 0.000
F -3.055 -3.829 1.819 0.004 -0.004 -0.002
C 0.025 0.638 -1.357 0.085 -1.577 1.434
C 0.473 1.928 -1.593 -5.432 -2.427 -7.785
H 2.256 2.418 1.253 0.010 0.098 -0.059
H 1.449 0.100 1.671 0.027 -0.024 0.062
H 0.577 -2.132 -0.500 0.024 0.007 0.018
H 0.047 -1.697 1.114 0.000 0.015 0.013
H -3.221 -2.557 -0.232 0.000 -0.001 0.000
H -1.643 -2.515 2.281 0.000 -0.005 -0.011
H -0.613 0.144 -2.075 0.056 0.135 0.012
H 0.213 2.464 -2.492 -1.014 -0.736 -1.224

# C[S@@](=O)[C@H]1CC[C@@H]([SiH3])CC1

Energy above the relaxed shape: 9.987 eV

26
positions, forces
C 1.920 -2.785 -0.830 3.016 -3.984 -5.668
S 0.340 -2.346 -1.289 8.114 7.600 -9.951
O -0.714 -2.704 -0.580 -10.099 -4.856 8.239
C 0.561 -0.445 -0.778 -0.310 -0.730 -5.123
C -0.895 0.597 -1.303 5.197 -15.642 -8.575
C -0.536 1.738 -0.987 3.806 11.502 7.939
C -0.587 1.786 0.789 3.890 4.296 -5.256
Si -2.020 1.260 1.472 -4.872 4.947 2.910
C 0.597 1.136 1.161 6.610 -3.986 3.186
C 0.623 -0.443 0.620 1.593 2.202 5.085
H 2.089 -3.987 -1.295 -0.748 3.032 1.265
H 2.052 -2.942 0.149 1.278 0.210 3.776
H 2.733 -2.282 -1.576 -2.026 -0.585 2.382
H 1.461 -0.087 -1.416 -1.279 -0.312 1.393
H -1.441 -0.155 -0.944 -3.675 -1.553 1.699
H -0.646 0.311 -2.461 -1.308 0.792 2.150
H -1.356 2.246 -1.207 -3.146 4.132 -0.988
H 0.399 2.238 -1.314 -0.609 -0.703 0.081
H -0.352 2.833 1.062 -0.975 -0.039 -0.263
H -2.053 1.475 2.983 0.171 0.080 -0.717
H -3.135 2.185 0.791 0.948 -0.880 0.799
H -2.461 0.063 1.330 -1.462 -5.232 -0.882
H 1.676 1.543 0.759 -2.739 -0.341 0.828
H 0.754 1.124 2.430 -0.422 -0.121 -3.345
H -0.276 -0.869 1.136 0.913 -0.378 -0.669
H 1.628 -0.893 1.004 -1.866 0.550 -0.297

# C[C@@H](O)[C@@H](O)C1CCC1

Energy above the relaxed shape: 0.274 eV

23
positions, forces
C 0.383 -1.068 2.172 -0.036 -1.104 0.789
C -0.867 -1.098 1.372 -1.596 -2.086 -0.376
O -1.802 -0.205 1.934 0.640 0.304 0.570
C -0.666 -0.830 -0.110 -0.704 0.424 0.079
O -1.996 -0.918 -0.673 0.500 -0.153 -0.044
C -0.099 0.525 -0.415 0.840 0.316 -0.103
C 1.448 0.723 -0.307 -1.062 2.221 -0.249
C 1.344 1.626 -1.607 0.204 -0.146 1.421
C 0.020 0.927 -1.928 -0.463 1.163 1.613
H 0.203 -1.421 3.195 -0.111 0.151 -0.259
H 1.125 -1.738 1.749 0.164 0.060 -0.169
H 0.755 -0.082 2.232 0.566 1.072 0.024
H -1.328 -2.163 1.407 0.739 1.386 0.016
H -2.572 -0.204 1.380 -0.445 -0.071 -0.472
H -0.016 -1.609 -0.509 0.010 -0.174 -0.198
H -1.938 -0.592 -1.577 -0.090 -0.055 0.144
H -0.606 1.290 0.185 -0.029 -0.132 -0.301
H 1.979 -0.152 -0.481 0.861 -1.729 -0.538
H 1.872 1.174 0.591 -0.251 0.113 -0.041
H 1.239 2.688 -1.329 -0.186 -0.502 -0.158
H 2.152 1.539 -2.299 0.455 -0.070 -0.581
H -0.776 1.558 -2.304 -0.169 -0.039 -0.308
H 0.159 0.060 -2.513 0.166 -0.950 -0.859